**Skateboard cut from copper, Cu66, computed**

Root-mean-square spreads of the atoms along three axes (Å): as cut 3.7 × 3.6 × 1.8, relaxed 2.9 × 2.6 × 2.1

Energy released: 20.7 eV, error not measured